# Reaction enthalpies from bond strengths (computed, gas phase, 298.15 K, bond dissociation enthalpies in kcal/mol, ±0.6 kcal/mol)

C#CC1CC(NC(C)=O)CCC1=O + chloromethane (CCl) → N-methylacetamide (CNC(C)=O) + C#CC1CC(Cl)CCC1=O: ΔH 0.0 kcal/mol
  broken: N-C in C#CC1CC(NC(C)=O)CCC1=O 96.0, C-Cl in chloromethane (CCl) 83.6
  formed: N-C in N-methylacetamide (CNC(C)=O) 94.3, C-Cl in C#CC1CC(Cl)CCC1=O 85.3